## Isomers (computed, gas phase, 298.15 K, ±0.2 kcal/mol)

### C8H15N3O3

isomer	relative enthalpy (kcal/mol)
NC[C@H]1CC[C@H](C(N)=O)[C@@H]([N+](=O)[O-])C1	0.0
NC[C@H]1CC[C@@H](C(N)=O)[C@H]([N+](=O)[O-])C1	1.3
NC[C@H]1CC[C@@H](C(N)=O)[C@@H]([N+](=O)[O-])C1	2.0
NC[C@H]1CC[C@H](C(N)=O)[C@H]([N+](=O)[O-])C1	2.3

### C7H10O2

isomer	relative enthalpy (kcal/mol)
O=C/C=C/C=C/CCO	0.0
O=C/C=C/C=C\CCO	0.9
O=C/C=C\C=C\CCO	3.1
O=C/C=C\C=C/CCO	4.3

### C5H10OSSi

isomer	relative enthalpy (kcal/mol)
CS/C=C/C(=O)C[SiH3]	0.0
CS/C=C\C(=O)C[SiH3]	2.2

### C8H14O4S

isomer	relative enthalpy (kcal/mol)
CS(=O)(=O)[C@H]1CC[C@@H](CCO)C1=O	0.0
CS(=O)(=O)[C@H]1CC[C@H](CCO)C1=O	0.8

### C6H12N2O

isomer	relative enthalpy (kcal/mol)
C/N=C(/CN)CC(C)=O	0.0
C/N=C(\CN)CC(C)=O	0.0

### C8H9BO3

isomer	relative enthalpy (kcal/mol)
C#CC/C(=C\C=C)C(=O)B(O)O	0.0
C#CC/C(=C/C=C)C(=O)B(O)O	3.7

### C13H10FNOS

isomer	relative enthalpy (kcal/mol)
O=C1N[C@H](c2ccc(F)cc2)[C@@H]1c1cccs1	0.0
O=C1N[C@H](c2ccc(F)cc2)[C@H]1c1cccs1	0.2

### C10H20N2O

isomer	relative enthalpy (kcal/mol)
CC[C@H](CN)[C@]12CC[C@H]1COCN2	0.0
CC[C@H](CN)[C@@]12CC[C@@H]1COCN2	4.9
CC[C@H](CN)[C@@]12CC[C@H]1COCN2	20.7
CC[C@H](CN)[C@]12CC[C@@H]1COCN2	20.7